## Isomers of C5H7BrFNO (calculated, gas phase, 298.15 K, machine-learned potential, ±0.018 eV)

| isomer | ΔH relative to the lowest isomer listed (eV) |
| --- | --- |
| O=C1C[C@H](F)CCN1Br | 0.000 |
| O=C1C[C@H](Br)CCN1F | 1.135 |